Computed enthalpies of isomers (isolated molecules, 298.15 K):

**C8H12S (±0.4 kcal/mol)**

isomer	ΔH relative to the lowest isomer listed (kcal/mol)
CCc1ccc(CC)s1	0.0
S[C@H]1CCC=C1C1CC1	29.5
C#C[C@H]1CCC[C@H](S)C1	32.8
C=CS[C@H](C=C)C1CC1	51.0
CC#C[C@H]1CC[C@@H]1SC	53.9
CS[C@H]1C=C(C2CC2)C1	54.5

**C11H12O4 (±0.7 kcal/mol)**

isomer	ΔH relative to the lowest isomer listed (kcal/mol)
CC(=O)OCCc1cccc(C(=O)O)c1	0.0
CC(=O)Oc1cccc(CCC(=O)O)c1	2.1
COC(=O)CCc1cccc(C(=O)O)c1	2.7
COC(=O)c1cccc(CCC(=O)O)c1	2.8
CC(=O)COC(=O)c1cccc(CO)c1	24.6

**C11H11Cl (±0.2 kcal/mol)**

isomer	ΔH relative to the lowest isomer listed (kcal/mol)
C/C=C/C=C/c1ccc(Cl)cc1	0.0
C/C=C\C=C\c1ccc(Cl)cc1	1.2
C/C=C/C=C\c1ccc(Cl)cc1	2.4
C/C=C\C=C/c1ccc(Cl)cc1	3.7

**C14H27N5O (±0.9 kcal/mol)**

isomer	ΔH relative to the lowest isomer listed (kcal/mol)
CC(C)(CCCC1CCCCC1)CNNc1nnno1	0.0
C(=C\N1CC[C@H]2CCNC[C@H]2C1)/ONC1NCCCN1	9.0

**C12H16F2N2O2S (±0.3 kcal/mol)**

isomer	ΔH relative to the lowest isomer listed (kcal/mol)
O=CN1C[C@]1(S)C(F)(F)/C=C/[C@H]1NC[C@@H]2CCO[C@@H]21	0.0
O=CN1C[C@]1(S)C(F)(F)/C=C/[C@@H]1NC[C@@H]2CCO[C@H]21	11.4
O=CN1C[C@]1(S)C(F)(F)/C=C/[C@H]1NC[C@@H]2CCO[C@H]21	12.5
O=CN1C[C@]1(S)C(F)(F)/C=C/[C@H]1NC[C@H]2CCO[C@@H]21	13.0

**C13H17NO2 (±0.3 kcal/mol)**

isomer	ΔH relative to the lowest isomer listed (kcal/mol)
C=C[C@H](CO)OC/C=C/c1ccc(N)cc1	0.0
C=C[C@H](CO)OC/C=C\c1ccc(N)cc1	2.2

**C12H25N3O3Si (±0.3 kcal/mol)**

isomer	ΔH relative to the lowest isomer listed (kcal/mol)
C[Si](C)(C)[C@H]1C[C@H]([N+](=O)[O-])[C@H]2[C@@H]1C[C@@H](CN)N2CO	0.0
C[Si](C)(C)[C@H]1C[C@H]([N+](=O)[O-])[C@@H]2[C@H]1C[C@H](CN)N2CO	0.7
C[Si](C)(C)[C@H]1C[C@H]([N+](=O)[O-])[C@H]2[C@@H]1C[C@H](CN)N2CO	2.4
C[Si](C)(C)[C@H]1C[C@H]([N+](=O)[O-])[C@@H]2[C@H]1C[C@@H](CN)N2CO	2.9

**C13H18N2O2S2 (±0.3 kcal/mol)**

isomer	ΔH relative to the lowest isomer listed (kcal/mol)
O=C(Nc1ccsc1)N[C@H]1CCOC[C@@H]2SCC[C@H]12	0.0
O=C(Nc1ccsc1)N[C@H]1CCOC[C@@H]2SCC[C@@H]12	0.6
O=C(Nc1ccsc1)N[C@H]1CCOC[C@H]2SCC[C@@H]21	0.9
O=C(Nc1ccsc1)N[C@H]1CCOC[C@H]2SCC[C@H]21	1.8